## Computed isomers of C14H28Si (isolated molecules, 298.15 K, from a machine-learned potential, ±0.011 eV)

isomer,enthalpy above the lowest of these (eV)
C[Si](C)(C)[C@H]1C[C@@H]1CC1CCCCCC1,0.000
C[Si](C)(C)[C@H]1C[C@H]1CC1CCCCCC1,0.082